A relaxed molecule: calculated positions (Å); atoms in no particular order

H1: at (-0.785, -1.760, -0.283)
H2: at (-1.135, -0.670, 1.069)
H3: at (-2.132, 1.190, -1.804)
C4: at (2.006, -0.290, -0.328)
C5: at (1.923, 1.612, 1.455)
O6: at (-0.707, 0.254, -0.724)
C7: at (-0.507, -0.803, 0.178)
H8: at (-2.698, 0.559, -0.242)
N9: at (2.060, 2.566, 2.099)
H10: at (-2.403, -0.554, -1.597)
H11: at (1.198, -1.663, 1.237)
C12: at (0.947, -0.836, 0.578)
C13: at (1.732, 0.440, 0.711)
C14: at (-2.059, 0.361, -1.107)
H15: at (2.558, -0.407, -1.242)

SMILES: COC[C@H]1C=C1C#N